Distorted molecules, calculated positions (Å) and forces (eV/Å, ±0.009). Atoms in the order of the SMILES, hydrogens last

N#CC[C@@H]1CCC=C[C@@H]1OC(F)(F)F

Energy above the relaxed shape: 10.556 eV

{"atoms": ["N", "C", "C", "C", "C", "C", "C", "C", "C", "O", "C", "F", "F", "F", "H", "H", "H", "H", "H", "H", "H", "H", "H", "H"],
 "positions": [[-0.883, 2.832, -2.955], [-0.531, 2.34, -2.058], [-0.336, 1.855, -0.845], [0.253, 0.416, -0.511], [-1.087, -0.535, -1.041], [-0.745, -2.013, -1.558], [0.123, -2.436, -0.398], [0.857, -1.466, 0.594], [0.799, 0.075, 0.602], [-0.379, 0.28, 1.623], [0.375, 0.919, 2.794], [1.061, 1.874, 2.516], [1.383, -0.227, 3.225], [-0.446, 0.972, 3.861], [0.673, 2.544, -0.296], [-1.018, 1.989, -0.003], [0.914, 0.114, -1.498], [-1.91, -0.534, -0.446], [-1.427, -0.014, -2.025], [-0.055, -2.041, -2.299], [-1.451, -2.62, -1.429], [0.492, -3.371, -0.476], [1.398, -2.097, 1.456], [1.624, 0.362, 0.681]],
 "forces": [[-3.205, 4.973, -9.721], [1.595, -3.176, 4.763], [6.393, -1.15, 9.781], [-6.952, 0.763, -15.962], [2.685, 0.78, -5.09], [5.126, 6.998, 5.561], [2.847, 6.758, 3.678], [-1.137, -5.863, -1.731], [-11.029, -10.328, 5.837], [4.674, 3.385, 3.505], [-3.388, -10.02, 0.602], [1.869, 3.968, -0.428], [-2.156, 3.008, -0.965], [1.273, 0.937, -1.833], [-2.622, -1.248, -1.698], [-0.822, 0.471, -0.926], [-0.807, 0.919, 2.589], [-2.034, -0.023, 2.266], [0.49, -0.329, 1.714], [1.01, -0.148, -3.226], [-6.201, -4.692, -0.575], [1.103, -3.214, 0.725], [-0.979, 1.98, -2.05], [12.266, 5.254, 3.183]]}

CC(=O)OC[C@@H](N)C=O

Energy above the relaxed shape: 0.363 eV

{"atoms": ["C", "C", "O", "O", "C", "C", "N", "C", "O", "H", "H", "H", "H", "H", "H", "H", "H", "H"],
 "positions": [[1.013, -0.714, -2.466], [0.095, -0.859, -1.272], [-1.053, -1.086, -1.343], [0.817, -0.744, -0.17], [0.085, -0.888, 1.063], [-0.458, 0.445, 1.511], [0.627, 1.331, 1.782], [-1.54, 0.988, 0.605], [-1.477, 2.009, 0.083], [0.428, -0.858, -3.364], [1.418, 0.321, -2.513], [1.866, -1.343, -2.44], [-0.715, -1.572, 0.943], [0.8, -1.266, 1.795], [-0.981, 0.248, 2.478], [0.33, 2.315, 1.915], [1.215, 1.38, 0.94], [-2.406, 0.314, 0.463]],
 "forces": [[-0.624, 1.727, -0.32], [3.147, 0.082, -1.724], [-2.857, -0.408, 0.278], [0.122, 0.033, 1.444], [0.567, 0.402, 0.189], [-0.498, -0.061, 1.367], [0.96, 1.473, -0.561], [-0.387, -4.836, 1.842], [0.271, 4.998, -2.409], [0.007, -0.202, -0.136], [-0.358, -0.575, 0.204], [0.552, -0.792, 0.198], [-0.664, -0.785, -0.278], [-0.061, 0.143, -0.162], [0.179, -0.044, -0.497], [-0.052, -1.028, -0.061], [-0.214, -0.068, 0.498], [-0.093, -0.058, 0.129]]}

CS[C@@H]1NC(=O)[C@@H]1C(F)(F)F

Energy above the relaxed shape: 0.172 eV

{"atoms": ["C", "S", "C", "N", "C", "O", "C", "C", "F", "F", "F", "H", "H", "H", "H", "H", "H"],
 "positions": [[-0.672, -1.47, -2.032], [0.31, -1.668, -0.539], [0.823, 0.039, -0.348], [1.91, 0.151, 0.586], [1.274, 1.005, 1.452], [1.605, 1.61, 2.447], [0.016, 0.988, 0.573], [-1.234, 0.532, 1.237], [-1.737, 1.494, 1.993], [-1.083, -0.526, 2.051], [-2.209, 0.194, 0.399], [-1.548, -0.869, -1.896], [-0.109, -1.053, -2.827], [-0.99, -2.485, -2.414], [0.984, 0.43, -1.334], [2.844, -0.235, 0.597], [-0.2, 1.949, 0.115]],
 "forces": [[-0.573, -1.764, -0.325], [-0.215, -0.361, -0.252], [-0.532, -0.719, 0.267], [0.508, 0.308, 0.542], [0.488, 0.894, 0.843], [-0.223, -0.819, -0.902], [-0.018, 0.228, -0.327], [-0.836, -0.937, 0.991], [0.076, 0.821, 0.353], [0.53, 0.09, -0.172], [-0.053, -0.054, -0.906], [-0.48, 0.218, 0.355], [0.822, 0.521, -0.681], [0.325, 1.013, 0.742], [0.278, 0.4, -0.441], [-0.17, 0.058, -0.101], [0.073, 0.102, 0.014]]}

C#C[C@@H](C=C)S/C=C/C1CC1

Energy above the relaxed shape: 0.512 eV

{"atoms": ["C", "C", "C", "C", "C", "S", "C", "C", "C", "C", "C", "H", "H", "H", "H", "H", "H", "H", "H", "H", "H", "H", "H"],
 "positions": [[0.48, -1.476, -3.564], [-0.492, -1.191, -2.909], [-1.647, -0.844, -2.091], [-1.888, -1.778, -0.941], [-1.079, -2.769, -0.576], [-1.53, 0.891, -1.491], [-0.044, 0.801, -0.569], [0.04, 1.261, 0.683], [1.289, 1.334, 1.453], [1.489, 2.49, 2.403], [1.233, 1.119, 2.945], [1.325, -1.724, -4.158], [-2.712, -0.805, -2.853], [-2.79, -1.566, -0.378], [-1.315, -3.385, 0.279], [-0.172, -2.984, -1.122], [0.829, 0.426, -1.094], [-0.861, 1.619, 1.175], [2.172, 0.971, 0.945], [2.486, 2.895, 2.491], [0.693, 3.216, 2.467], [2.054, 0.588, 3.402], [0.263, 0.917, 3.375]],
 "forces": [[-0.014, 0.007, 0.011], [-0.215, 0.024, -0.052], [-2.607, 0.126, -1.875], [-0.197, 0.063, -0.148], [0.009, -0.005, -0.004], [-0.129, -0.074, -0.119], [0.038, -0.047, -0.033], [-0.032, 0.007, 0.034], [0.015, 0.008, -0.033], [0.014, 0.012, 0.013], [-0.043, -0.008, 0.024], [-0.007, 0.006, 0.015], [3.096, -0.127, 2.201], [0.03, 0.0, -0.005], [0.007, 0.027, -0.003], [0.013, -0.013, -0.019], [-0.013, 0.007, 0.011], [0.012, -0.006, -0.003], [-0.001, -0.003, -0.002], [-0.008, -0.002, -0.005], [-0.001, -0.005, -0.002], [0.009, -0.005, 0.003], [0.022, 0.008, -0.009]]}

C=C[C@@H](CO)C[C@H](Br)C=C

Energy above the relaxed shape: 4.790 eV

{"atoms": ["C", "C", "C", "C", "O", "C", "C", "Br", "C", "C", "H", "H", "H", "H", "H", "H", "H", "H", "H", "H", "H", "H", "H"],
 "positions": [[1.591, -0.076, 1.977], [1.591, -0.088, 0.5], [0.391, 0.634, -0.356], [1.142, 1.722, -1.207], [1.992, 1.22, -2.014], [-0.343, -0.319, -1.034], [-1.19, -1.305, -0.212], [-1.861, -2.751, -1.606], [-2.133, -0.687, 0.433], [-2.352, -0.704, 1.762], [2.212, -0.568, 2.544], [0.794, 0.468, 2.526], [2.259, -0.486, 0.014], [-0.298, 1.199, 0.465], [0.452, 2.243, -1.653], [1.571, 2.428, -0.449], [2.402, 1.726, -2.594], [-1.073, 0.265, -1.792], [0.35, -0.935, -1.773], [-0.474, -1.815, 0.353], [-2.895, -0.071, -0.145], [-3.22, -0.268, 2.288], [-1.575, -1.381, 2.309]],
 "forces": [[-4.232, 2.906, -7.589], [-8.812, 5.25, 9.605], [4.132, 3.411, 5.887], [-1.16, 0.321, 6.848], [1.71, -7.041, 0.126], [-2.689, -2.87, -6.929], [6.082, -2.535, -5.683], [0.257, 1.006, 1.104], [-8.673, 4.484, 3.88], [1.624, -1.962, 0.708], [3.698, -2.566, 2.588], [0.48, -0.414, -0.705], [6.879, -4.295, -4.939], [1.636, -1.025, -1.889], [-4.194, 3.023, -2.728], [0.019, -0.502, -0.259], [2.412, 3.802, -3.643], [1.238, -1.34, 1.444], [-1.297, 1.114, 1.481], [0.596, -1.314, 1.133], [1.113, -0.769, 0.389], [0.906, -0.1, -0.446], [-1.727, 1.416, -0.385]]}

N#Cc1ccc([C@@H](O)C(=O)CCF)cc1

Energy above the relaxed shape: 0.498 eV

{"atoms": ["N", "C", "C", "C", "C", "C", "C", "O", "C", "O", "C", "C", "F", "C", "C", "H", "H", "H", "H", "H", "H", "H", "H", "H", "H"],
 "positions": [[1.921, 3.325, 4.076], [1.4, 2.766, 3.161], [0.807, 2.139, 2.066], [1.196, 2.505, 0.752], [0.595, 1.83, -0.336], [-0.333, 0.841, -0.121], [-0.941, 0.107, -1.253], [-1.171, 0.945, -2.337], [-0.029, -1.049, -1.792], [0.311, -1.04, -2.949], [0.395, -2.115, -0.84], [-0.603, -3.213, -0.696], [-1.787, -2.7, -0.119], [-0.699, 0.431, 1.156], [-0.1, 1.072, 2.267], [1.868, 3.307, 0.605], [0.81, 2.148, -1.35], [-1.851, -0.422, -1.002], [-0.718, 0.571, -3.193], [1.32, -2.563, -1.222], [0.589, -1.723, 0.151], [-0.281, -4.025, -0.067], [-0.919, -3.581, -1.658], [-1.415, -0.319, 1.375], [-0.417, 0.857, 3.271]],
 "forces": [[-1.459, -1.592, -2.513], [2.012, 2.368, 3.674], [-0.399, -1.293, -1.83], [-1.662, -1.454, 0.111], [0.96, 1.395, 0.659], [-0.675, -1.174, 0.542], [0.629, -0.939, -2.293], [0.609, 0.081, -2.451], [-0.095, 0.78, 0.772], [-0.004, -0.109, -0.324], [0.866, -0.489, 0.279], [-1.397, 0.189, -0.103], [0.405, -0.077, 0.041], [1.539, 1.643, 1.627], [-0.299, 0.521, -1.061], [0.618, 0.592, -0.158], [0.028, -0.13, 0.101], [-0.399, 0.071, 0.557], [-1.049, 0.58, 2.575], [-0.136, 0.125, 0.042], [0.1, 0.28, 0.088], [0.283, -0.135, 0.182], [0.073, -0.348, -0.398], [-0.588, -0.643, -0.289], [0.042, -0.242, 0.169]]}

F[SiH2]CCc1ccccc1

Energy above the relaxed shape: 0.356 eV

{"atoms": ["F", "Si", "C", "C", "C", "C", "C", "C", "C", "C", "H", "H", "H", "H", "H", "H", "H", "H", "H", "H", "H"],
 "positions": [[0.311, 2.032, -2.431], [0.209, 2.443, -0.89], [-1.362, 1.735, -0.193], [-1.589, 0.242, -0.497], [-0.467, -0.622, 0.012], [-0.364, -0.922, 1.371], [0.7, -1.674, 1.856], [1.681, -2.136, 0.984], [1.587, -1.845, -0.372], [0.52, -1.094, -0.852], [1.416, 1.939, -0.217], [0.178, 3.915, -0.824], [-2.201, 2.321, -0.575], [-1.344, 1.874, 0.761], [-1.689, 0.105, -1.574], [-2.531, -0.076, -0.044], [-1.127, -0.568, 2.054], [0.762, -1.902, 2.911], [2.51, -2.721, 1.357], [2.344, -2.202, -1.057], [0.452, -0.865, -1.909]],
 "forces": [[0.01, 0.001, -0.007], [-0.023, -0.009, -0.103], [-0.107, -0.809, -5.825], [-0.018, -0.002, -0.126], [0.018, -0.006, 0.003], [0.007, -0.008, 0.013], [-0.021, 0.02, -0.026], [0.037, -0.019, -0.007], [-0.008, -0.006, 0.034], [-0.013, 0.013, -0.013], [0.003, 0.001, 0.011], [0.009, 0.001, 0.002], [0.013, -0.015, -0.103], [0.097, 0.856, 6.127], [-0.008, -0.03, 0.019], [0.01, 0.005, 0.0], [-0.001, 0.001, -0.003], [0.004, -0.003, 0.011], [-0.02, 0.011, 0.0], [0.007, -0.003, -0.007], [0.001, 0.002, -0.001]]}

C=C[C@@H](C#CC)N/C=C/CO

Energy above the relaxed shape: 0.286 eV

{"atoms": ["C", "C", "C", "C", "C", "C", "N", "C", "C", "C", "O", "H", "H", "H", "H", "H", "H", "H", "H", "H", "H", "H", "H", "H"],
 "positions": [[1.168, -3.119, 1.353], [0.154, -2.279, 1.535], [0.019, -1.003, 0.803], [1.15, -0.578, 0.018], [2.058, -0.288, -0.722], [3.15, 0.08, -1.618], [-1.267, -0.894, 0.19], [-1.752, 0.307, -0.305], [-1.294, 1.539, -0.046], [-2.001, 2.749, -0.555], [-2.583, 3.528, 0.49], [1.993, -2.865, 0.702], [1.194, -4.072, 1.861], [-0.671, -2.54, 2.188], [-0.052, -0.181, 1.68], [3.151, 1.154, -1.798], [3.048, -0.426, -2.575], [4.111, -0.195, -1.187], [-1.395, -1.676, -0.434], [-2.625, 0.186, -0.937], [-0.411, 1.698, 0.56], [-1.31, 3.427, -1.054], [-2.763, 2.452, -1.282], [-3.069, 2.92, 1.051]],
 "forces": [[0.053, -0.166, 0.12], [0.095, -0.875, -0.346], [-0.417, 3.345, 3.434], [0.524, -0.286, -0.849], [0.024, 0.024, -0.014], [0.007, 0.069, 0.049], [-0.334, -0.811, -0.772], [0.119, 0.107, 0.031], [0.048, -0.011, 0.036], [-0.006, 0.009, -0.023], [0.0, -0.018, 0.003], [-0.04, -0.035, -0.05], [0.077, 0.026, 0.091], [0.007, 0.107, -0.045], [0.233, -1.474, -1.507], [0.014, -0.01, -0.005], [-0.008, -0.01, -0.004], [0.0, 0.003, 0.001], [-0.372, 0.044, -0.166], [-0.007, -0.02, 0.025], [-0.011, -0.02, -0.016], [-0.002, -0.009, -0.003], [-0.006, 0.006, 0.003], [-0.002, 0.008, 0.007]]}